Geometry (computed, gas phase, Å, at the energy minimum)

CCCN(C)C=O, C5H11NO:

18
CCCN(C)C=O
O 0.271 -0.796 -2.434
H 1.394 -0.329 1.605
H 0.328 1.984 -0.071
C 1.033 -0.785 -1.487
H 2.642 -0.787 0.441
H -1.931 1.475 0.679
H -0.541 1.106 -1.340
C -0.120 1.025 -0.340
H -2.363 -0.591 -0.681
H 1.896 -1.464 -1.417
H -0.787 0.596 1.665
N 0.942 0.038 -0.415
C 1.884 -0.042 0.674
H 2.376 0.920 0.825
H -2.692 -0.878 1.032
C -1.211 0.656 0.660
H -1.208 -1.480 0.297
C -1.911 -0.648 0.308

Rotational constants (GHz): 3.147, 2.226, 1.608

CCCN(C=O)CC(C)C, C8H17NO:

27
CCCN(C=O)CC(C)C
H -2.477 1.216 1.917
H 2.397 -2.308 -1.906
N -0.285 0.558 -0.636
H 2.323 0.100 -1.163
H -0.796 -0.452 3.867
H -2.814 -0.472 2.298
C 0.020 0.798 0.759
H -0.403 -0.918 -2.074
C 2.248 -1.493 -2.616
O -1.288 1.305 -2.542
H -2.625 0.029 0.618
H 0.807 -0.070 3.236
H -0.199 1.847 0.977
H 1.093 0.658 0.914
C 0.297 -0.594 -1.305
H 0.398 -1.398 -0.574
C -0.762 -0.083 1.732
H 1.501 0.531 -2.655
C -0.255 0.161 3.147
H 1.594 -1.856 -3.408
C 1.645 -0.274 -1.934
H -0.396 1.207 3.428
H 3.213 -1.258 -3.061
H -0.575 -1.129 1.471
C -2.257 0.185 1.631
H -1.378 2.282 -0.761
C -1.024 1.429 -1.360

Rotational constants (GHz): 1.729, 0.750, 0.582

CCCN(C=O)CC1CCC1, C9H17NO:

28
CCCN(C=O)CC1CCC1
C 3.361 0.657 -0.953
H 3.545 1.119 -1.921
C -2.283 -1.846 -0.347
C -2.746 -0.931 -1.501
H 2.384 0.652 1.588
C -1.079 -0.898 -0.143
H -0.987 1.692 2.324
H 4.069 1.080 -0.241
H 1.227 0.488 -1.224
H -1.311 0.828 -1.599
N 0.338 0.452 1.376
C 1.682 0.239 0.863
H 3.576 -0.409 -1.044
H 1.846 -0.839 0.805
C 0.048 1.641 1.951
H -2.966 -1.788 0.502
H -2.359 -1.277 -2.458
C 1.930 0.889 -0.492
O 0.830 2.567 2.061
H 1.729 1.956 -0.398
H -2.079 -2.891 -0.567
H -1.523 -0.293 1.856
H -3.812 -0.738 -1.598
H -0.229 -1.243 -0.735
H -0.256 -1.511 1.746
C -1.861 0.190 -0.911
C -0.650 -0.604 1.278
H -2.423 0.819 -0.219

Rotational constants (GHz): 1.477, 0.656, 0.539